# Conformers, computed (isolated molecules, atoms numbered as in the SMILES, hydrogens last, ±0.4 kJ/mol)

## O=C(c1ccc([C@H](O)[C@H]2CCCNC2)cc1S)[C@H]1NCCCO1

conformer	shape	relative energy (kJ/mol)
1	O1-C2-C3-C4 -168°; C5-C6-C7-O8 -149°; C6-C7-O8-H27 54°; C6-C7-C9-C10 -67°; C15-C16-S17-H39 174°	0.0
2	O1-C2-C3-C4 159°; C5-C6-C7-O8 -137°; C6-C7-O8-H27 53°; C6-C7-C9-C10 -180°; C15-C16-S17-H39 -169°	2.8
3	O1-C2-C3-C4 30°; C5-C6-C7-O8 -158°; C6-C7-O8-H27 62°; C6-C7-C9-C10 66°; C15-C16-S17-H39 -161°	3.3
4	O1-C2-C3-C4 -42°; C5-C6-C7-O8 -162°; C6-C7-O8-H27 64°; C6-C7-C9-C10 64°; C15-C16-S17-H39 166°	5.2
5	O1-C2-C3-C4 163°; C5-C6-C7-O8 52°; C6-C7-O8-H27 -66°; C6-C7-C9-C10 -178°; C15-C16-S17-H39 -171°	8.4

## O=C(c1ccc([C@H](O)[C@H]2CCCNC2)cc1S)[C@@H]1NCCCO1

conformer	shape	relative energy (kJ/mol)
1	O1-C2-C3-C4 164°; C5-C6-C7-O8 -148°; C6-C7-O8-H27 55°; C6-C7-C9-C10 -65°; C15-C16-S17-H39 -172°; C7 on C9 equatorial; C2 on C18 equatorial	0.0
2	O1-C2-C3-C4 165°; C5-C6-C7-O8 66°; C6-C7-O8-H27 -51°; C6-C7-C9-C10 -179°; C15-C16-S17-H39 -172°; C7 on C9 equatorial; C2 on C18 equatorial	6.0
3	O1-C2-C3-C4 167°; C5-C6-C7-O8 17°; C6-C7-O8-H27 -156°; C6-C7-C9-C10 57°; C15-C16-S17-H39 -173°; hydrogen bond O8-H···N13 1.90 Å; hydrogen bond N19-H···O1 2.11 Å	6.8
4	O1-C2-C3-C4 -154°; C5-C6-C7-O8 -148°; C6-C7-O8-H27 -177°; C6-C7-C9-C10 -65°; C15-C16-S17-H39 166°; C7 on C9 equatorial; C2 on C18 equatorial	12.3
5	O1-C2-C3-C4 -107°; C5-C6-C7-O8 -155°; C6-C7-O8-H27 61°; C6-C7-C9-C10 64°; C15-C16-S17-H39 -151°; C7 on C9 equatorial; C2 on C18 equatorial	16.0

## C/N=C(/CO)c1ccc(C#N)cc1

conformer	shape	relative energy (kJ/mol)
1	N2-C3-C4-O5 -2°; C3-C4-O5-H19 2°; N2-C3-C6-C7 -61°; hydrogen bond O5-H···N2 1.98 Å	0.0
2	N2-C3-C4-O5 120°; C3-C4-O5-H19 -69°; N2-C3-C6-C7 -60°	17.9
3	N2-C3-C4-O5 -115°; C3-C4-O5-H19 69°; N2-C3-C6-C7 -119°	18.0

## C[C@H](c1cncc2c1C[C@@H]1CCS[C@H]21)[C@H]1CCN[C@@H]([N+](=O)[O-])C1

conformer	shape	relative energy (kJ/mol)
1	C1-C2-C3-C4 -59°; C1-C2-C15-C16 -179°; N18-C19-N20-O21 39°; C2 on C15 equatorial; N20 on C19 equatorial	0.0
2	C1-C2-C3-C4 -59°; C1-C2-C15-C16 -180°; N18-C19-N20-O21 -145°; C2 on C15 equatorial; N20 on C19 equatorial	0.4
3	C1-C2-C3-C4 124°; C1-C2-C15-C16 180°; N18-C19-N20-O21 -145°; C2 on C15 equatorial; N20 on C19 equatorial	0.8
4	C1-C2-C3-C4 -46°; C1-C2-C15-C16 66°; N18-C19-N20-O21 -146°; C2 on C15 equatorial; N20 on C19 equatorial	1.7
5	C1-C2-C3-C4 -56°; C1-C2-C15-C16 -177°; N18-C19-N20-O21 170°	2.8

## CSC1=CCC[C@H]1CCO

conformer	shape	relative energy (kJ/mol)
1	C1-S2-C3-C4 150°; C6-C7-C8-C9 -78°; C7-C8-C9-O10 -65°; C8-C9-O10-H24 179°	0.0
2	C1-S2-C3-C4 145°; C6-C7-C8-C9 -172°; C7-C8-C9-O10 59°; C8-C9-O10-H24 65°	2.6
3	C1-S2-C3-C4 127°; C6-C7-C8-C9 -64°; C7-C8-C9-O10 -61°; C8-C9-O10-H24 -67°	4.2
4	C1-S2-C3-C4 146°; C6-C7-C8-C9 54°; C7-C8-C9-O10 64°; C8-C9-O10-H24 34°	6.5
5	C1-S2-C3-C4 143°; C6-C7-C8-C9 -169°; C7-C8-C9-O10 174°; C8-C9-O10-H24 67°	9.0

## O=C(/C=C\[N+](=O)[O-])Cc1ccccc1

conformer	shape	relative energy (kJ/mol)
1	O1-C2-C3-C4 100°; C3-C4-N5-O6 -179°; O1-C2-C8-C9 111°; C2-C8-C9-C10 -72°	0.0
2	O1-C2-C3-C4 -100°; C3-C4-N5-O6 -2°; O1-C2-C8-C9 -108°; C2-C8-C9-C10 -107°	0.0
3	O1-C2-C3-C4 108°; C3-C4-N5-O6 173°; O1-C2-C8-C9 164°; C2-C8-C9-C10 100°	0.1